Conformers, computed (gas phase, atoms numbered as in the SMILES, hydrogens last, machine-learned potential, ±0.1 kcal/mol):

NC(=O)[C@@H]1C[C@@H]2C[C@H]3NCC[C@@H]3[C@H]2S[C@H]1F

{"conformer": "1", "shape": "H17-N1-C2-O3 11°; N1-C2-C4-C5 -129°; C2 on C4 equatorial; C7 on C6 equatorial; C12 on C13 equatorial; F16 on C15 equatorial", "relative_energy_kcal_per_mol": 0.00}
{"conformer": "2", "shape": "H17-N1-C2-O3 -1°; N1-C2-C4-C5 -167°", "relative_energy_kcal_per_mol": 1.31}
{"conformer": "3", "shape": "H17-N1-C2-O3 9°; N1-C2-C4-C5 137°", "relative_energy_kcal_per_mol": 1.33}

NC(=O)[C@@H]1C[C@@H]2C[C@H]3NCC[C@H]3[C@@H]2S[C@@H]1F

{"conformer": "1", "shape": "H17-N1-C2-O3 7°; N1-C2-C4-C5 105°; C2 on C4 equatorial; C7 on C6 equatorial; C12 on C13 axial; F16 on C15 axial", "relative_energy_kcal_per_mol": 0.00}
{"conformer": "2", "shape": "H17-N1-C2-O3 166°; N1-C2-C4-C5 105°; C2 on C4 equatorial; C7 on C6 equatorial; C12 on C13 axial; F16 on C15 axial", "relative_energy_kcal_per_mol": 0.90}
{"conformer": "3", "shape": "H17-N1-C2-O3 -7°; N1-C2-C4-C5 -170°; C2 on C4 equatorial; C7 on C6 equatorial; C12 on C13 axial; F16 on C15 axial", "relative_energy_kcal_per_mol": 1.75}
{"conformer": "4", "shape": "H17-N1-C2-O3 -7°; N1-C2-C4-C5 -168°; C2 on C4 equatorial; C7 on C6 equatorial; C12 on C13 axial; F16 on C15 axial", "relative_energy_kcal_per_mol": 2.73}

NC(=O)[C@@H]1C[C@@H]2CC[C@@H](Oc3ncon3)[C@@]2(N)N1

{"conformer": "1", "shape": "H19-N1-C2-O3 177°; N1-C2-C4-C5 -92°; C8-C9-O10-C11 -167°; C9-O10-C11-N12 -175°; C9-C16-N17-H31 58°", "relative_energy_kcal_per_mol": 0.00}
{"conformer": "2", "shape": "H19-N1-C2-O3 163°; N1-C2-C4-C5 78°; C8-C9-O10-C11 -168°; C9-O10-C11-N12 -174°; C9-C16-N17-H31 -59°; hydrogen bond N1-H···N17 2.08 Å", "relative_energy_kcal_per_mol": 1.39}
{"conformer": "3", "shape": "H19-N1-C2-O3 2°; N1-C2-C4-C5 144°; C8-C9-O10-C11 -163°; C9-O10-C11-N12 25°; C9-C16-N17-H31 79°", "relative_energy_kcal_per_mol": 1.64}
{"conformer": "4", "shape": "H19-N1-C2-O3 -7°; N1-C2-C4-C5 65°; C8-C9-O10-C11 -79°; C9-O10-C11-N12 -178°; C9-C16-N17-H31 -50°; hydrogen bond N1-H···N17 2.16 Å", "relative_energy_kcal_per_mol": 2.47}
{"conformer": "5", "shape": "H19-N1-C2-O3 -8°; N1-C2-C4-C5 -52°; C8-C9-O10-C11 -173°; C9-O10-C11-N12 14°; C9-C16-N17-H31 -30°; hydrogen bond N18-H···O3 2.19 Å", "relative_energy_kcal_per_mol": 2.70}

NC(=O)[C@@H]1C[C@@H]2CC[C@@H](Oc3ncon3)[C@]2(N)N1

{"conformer": "1", "shape": "H19-N1-C2-O3 3°; N1-C2-C4-C5 96°; C8-C9-O10-C11 -161°; C9-O10-C11-N12 178°; C9-C16-N17-H31 -65°", "relative_energy_kcal_per_mol": 0.00}
{"conformer": "2", "shape": "H19-N1-C2-O3 177°; N1-C2-C4-C5 128°; C8-C9-O10-C11 -158°; C9-O10-C11-N12 -174°; C9-C16-N17-H31 51°", "relative_energy_kcal_per_mol": 1.64}
{"conformer": "3", "shape": "H19-N1-C2-O3 1°; N1-C2-C4-C5 131°; C8-C9-O10-C11 -150°; C9-O10-C11-N12 35°; C9-C16-N17-H31 61°", "relative_energy_kcal_per_mol": 2.12}
{"conformer": "4", "shape": "H19-N1-C2-O3 1°; N1-C2-C4-C5 139°; C8-C9-O10-C11 -155°; C9-O10-C11-N12 2°; C9-C16-N17-H31 69°", "relative_energy_kcal_per_mol": 2.16}

NC(=O)[C@@H]1C[C@@H]2CC[C@@H]2[C@H]2CCS[C@@]2(S(=O)(=O)c2ccccc2)C1

{"conformer": "1", "shape": "H25-N1-C2-O3 -15°; N1-C2-C4-C5 -10°; S13-C14-S15-O16 -71°; C14-S15-C18-C19 84°", "relative_energy_kcal_per_mol": 0.00}
{"conformer": "2", "shape": "H25-N1-C2-O3 -14°; N1-C2-C4-C5 -11°; S13-C14-S15-O16 161°; C14-S15-C18-C19 84°", "relative_energy_kcal_per_mol": 0.47}
{"conformer": "3", "shape": "H25-N1-C2-O3 13°; N1-C2-C4-C5 151°; S13-C14-S15-O16 -176°; C14-S15-C18-C19 -97°; hydrogen bond N1-H···O17 2.12 Å", "relative_energy_kcal_per_mol": 1.82}
{"conformer": "4", "shape": "H25-N1-C2-O3 -13°; N1-C2-C4-C5 26°; S13-C14-S15-O16 60°; C14-S15-C18-C19 87°; hydrogen bond N1-H···O17 2.03 Å", "relative_energy_kcal_per_mol": 3.19}
{"conformer": "5", "shape": "H25-N1-C2-O3 174°; N1-C2-C4-C5 -98°; S13-C14-S15-O16 -172°; C14-S15-C18-C19 96°", "relative_energy_kcal_per_mol": 4.82}

NC(=O)[C@@H]1C[C@@H]2CCC[C@H]2[C@@H](CN[C@@H]2NC[C@@H]3NCC[C@@H]3O2)C1

{"conformer": "1", "shape": "H24-N1-C2-O3 11°; N1-C2-C4-C5 -157°; C10-C11-C12-N13 168°; C11-C12-N13-C14 -179°; C12-N13-C14-N15 -57°; C2 on C4 equatorial; C7 on C6 equatorial; C9 on C10 equatorial; C12 on C11 axial; N13 on C14 equatorial; N18 on C17 axial; C20 on C21 equatorial", "relative_energy_kcal_per_mol": 0.00}
{"conformer": "2", "shape": "H24-N1-C2-O3 -11°; N1-C2-C4-C5 -111°; C10-C11-C12-N13 179°; C11-C12-N13-C14 -98°; C12-N13-C14-N15 -42°; C2 on C4 equatorial; C7 on C6 equatorial; C9 on C10 equatorial; C12 on C11 axial; N13 on C14 equatorial; N18 on C17 axial; C20 on C21 equatorial", "relative_energy_kcal_per_mol": 1.28}
{"conformer": "3", "shape": "H24-N1-C2-O3 -4°; N1-C2-C4-C5 -108°; C10-C11-C12-N13 60°; C11-C12-N13-C14 -179°; C12-N13-C14-N15 60°; C2 on C4 equatorial; C7 on C6 equatorial; C9 on C10 equatorial; C12 on C11 axial; N13 on C14 equatorial; N18 on C17 axial; C20 on C21 equatorial", "relative_energy_kcal_per_mol": 2.92}
{"conformer": "4", "shape": "H24-N1-C2-O3 173°; N1-C2-C4-C5 15°; C10-C11-C12-N13 62°; C11-C12-N13-C14 -168°; C12-N13-C14-N15 67°; C2 on C4 equatorial; C7 on C6 equatorial; C9 on C10 equatorial; C12 on C11 axial; N13 on C14 equatorial; N18 on C17 axial; C20 on C21 equatorial", "relative_energy_kcal_per_mol": 3.16}
{"conformer": "5", "shape": "H24-N1-C2-O3 169°; N1-C2-C4-C5 -47°; C10-C11-C12-N13 174°; C11-C12-N13-C14 63°; C12-N13-C14-N15 176°", "relative_energy_kcal_per_mol": 3.21}